**Reaction enthalpies from bond strengths, calculated (gas phase, 298.15 K, bond dissociation enthalpies in kJ/mol, machine-learned potential, ±2 kJ/mol)**

C#CCN(C)C(=O)CC(=O)O + hydrogen fluoride, F -> CN(CF)C(=O)CC(=O)O + acetylene, C#C: ΔH 44.9 kJ/mol
  broken: C-C in C#CCN(C)C(=O)CC(=O)O 482.0, F-H in hydrogen fluoride, F 570.3
  formed: C-F in CN(CF)C(=O)CC(=O)O 450.2, C-H in acetylene, C#C 557.2

CN=CCc1ccccc1 + bromine, BrBr -> hydrogen bromide, Br + BrCN=CCc1ccccc1: ΔH -43.8 kJ/mol
  broken: H-C in CN=CCc1ccccc1 372.9, Br-Br in bromine, BrBr 192.5
  formed: H-Br in hydrogen bromide, Br 364.7, C-Br in BrCN=CCc1ccccc1 244.5

C#CC(C)CCC=O + chloromethane, CCl -> propanal, CCC=O + C#CC(C)CCl: ΔH -2.9 kJ/mol
  broken: C-C in C#CC(C)CCC=O 355.3, C-Cl in chloromethane, CCl 349.7
  formed: C-C in propanal, CCC=O 349.2, C-Cl in C#CC(C)CCl 358.7

O=C(O)C1CCCC(Cl)O1 + bromine, BrBr -> O=C(O)C1CCCC(Cl)(Br)O1 + hydrogen bromide, Br: ΔH -35.9 kJ/mol
  broken: C-H in O=C(O)C1CCCC(Cl)O1 406.7, Br-Br in bromine, BrBr 192.5
  formed: C-Br in O=C(O)C1CCCC(Cl)(Br)O1 270.4, H-Br in hydrogen bromide, Br 364.7